Bond dissociation enthalpy by substituent (calculated, gas phase, 298.15 K, from a machine-learned potential, ±0.4 kcal/mol)

substituent,molecule,product,bond dissociation enthalpy (kcal/mol)
vinyl,C=CCCNC(C)=O,[CH2]C=C + [CH2]NC(C)=O,69.4
4-chlorophenyl,CC(=O)NCCc1ccc(Cl)cc1,[CH2]NC(C)=O + [CH2]c1ccc(Cl)cc1,72.2
ethynyl,C#CCCNC(C)=O,C#C[CH2] + [CH2]NC(C)=O,73.5
carboxy,CC(=O)NCCC(=O)O,[CH2]NC(C)=O + [CH2]C(=O)O,82.1
methyl,CCCNC(C)=O,[CH2]C + [CH2]NC(C)=O,82.8
chloro,CC(=O)NCCCl,[CH2]NC(C)=O + [CH2]Cl,83.4
H,CCNC(C)=O,[CH3] + [CH2]NC(C)=O,83.6
acetoxy,CC(=O)NCCOC(C)=O,[CH2]NC(C)=O + [CH2]OC(C)=O,84.3
benzyl,CC(=O)NCCCc1ccccc1,[CH2]NC(C)=O + [CH2]Cc1ccccc1,85.0
propargyl,C#CCCCNC(C)=O,C#CC[CH2] + [CH2]NC(C)=O,85.1
2-oxopropyl,CC(=O)CCCNC(C)=O,[CH2]CC(C)=O + [CH2]NC(C)=O,85.7
cyanomethyl,CC(=O)NCCCC#N,[CH2]NC(C)=O + [CH2]CC#N,85.9